**Calculated conformers (gas phase, atoms numbered as in the SMILES, hydrogens last, ±0.1 kcal/mol)**

OB(O)[C@]1(CCc2ccco2)CC[C@@H]2CS[C@H]2S1

conformer: shape | ΔE (kcal/mol)
1: H19-O1-B2-O3 -178°; O1-B2-O3-H20 6°; O1-B2-C4-C5 -104°; B2-C4-C5-C6 64°; C4-C5-C6-C7 -66°; B2 on C4 axial; C5 on C4 equatorial; C15 on C14 equatorial; S16 on C17 equatorial | 0.00
2: H19-O1-B2-O3 6°; O1-B2-O3-H20 -175°; O1-B2-C4-C5 70°; B2-C4-C5-C6 64°; C4-C5-C6-C7 -68°; B2 on C4 axial; C5 on C4 equatorial; C15 on C14 equatorial; S16 on C17 equatorial | 0.29
3: H19-O1-B2-O3 175°; O1-B2-O3-H20 0°; O1-B2-C4-C5 -83°; B2-C4-C5-C6 -58°; C4-C5-C6-C7 -179°; B2 on C4 axial; C5 on C4 equatorial; C15 on C14 equatorial; S16 on C17 equatorial | 0.71
4: H19-O1-B2-O3 -5°; O1-B2-O3-H20 3°; O1-B2-C4-C5 -36°; B2-C4-C5-C6 -72°; C4-C5-C6-C7 61°; B2 on C4 axial; C5 on C4 equatorial; C15 on C14 equatorial; S16 on C17 equatorial | 4.90

OB(O)[C@]1(CCc2ccco2)CC[C@@H]2CS[C@@H]2S1

1: H19-O1-B2-O3 -3°; O1-B2-O3-H20 177°; O1-B2-C4-C5 76°; B2-C4-C5-C6 59°; C4-C5-C6-C7 180° | 0.00
2: H19-O1-B2-O3 -178°; O1-B2-O3-H20 1°; O1-B2-C4-C5 -47°; B2-C4-C5-C6 -68°; C4-C5-C6-C7 64° | 1.80
3: H19-O1-B2-O3 179°; O1-B2-O3-H20 -179°; O1-B2-C4-C5 41°; B2-C4-C5-C6 57°; C4-C5-C6-C7 -179° | 4.13
4: H19-O1-B2-O3 178°; O1-B2-O3-H20 -177°; O1-B2-C4-C5 39°; B2-C4-C5-C6 174°; C4-C5-C6-C7 -77° | 6.47

OB(O)[C@]1(CNc2nn[nH]n2)CC[C@H]2CNC[C@H](Br)[C@H]2C[C@H]1Cl

1: H24-O1-B2-O3 6°; O1-B2-O3-H25 -3°; O1-B2-C4-C5 86°; B2-C4-C5-N6 66°; C4-C5-N6-C7 -102°; C13 on C14 equatorial; Br19 on C18 axial; C21 on C20 axial | 0.00
2: H24-O1-B2-O3 0°; O1-B2-O3-H25 -180°; O1-B2-C4-C5 99°; B2-C4-C5-N6 -74°; C4-C5-N6-C7 -108° | 1.58
3: H24-O1-B2-O3 3°; O1-B2-O3-H25 -4°; O1-B2-C4-C5 0°; B2-C4-C5-N6 -59°; C4-C5-N6-C7 -119° | 2.32
4: H24-O1-B2-O3 169°; O1-B2-O3-H25 -4°; O1-B2-C4-C5 -14°; B2-C4-C5-N6 -66°; C4-C5-N6-C7 -95° | 2.95
5: H24-O1-B2-O3 174°; O1-B2-O3-H25 -5°; O1-B2-C4-C5 -4°; B2-C4-C5-N6 -163°; C4-C5-N6-C7 -128° | 4.92

OB(O)[C@]1(CNc2nn[nH]n2)CC[C@H]2CNC[C@H](Br)[C@H]2C[C@@H]1Cl

1: H24-O1-B2-O3 3°; O1-B2-O3-H25 -179°; O1-B2-C4-C5 -49°; B2-C4-C5-N6 -50°; C4-C5-N6-C7 -115°; C13 on C14 axial; Br19 on C18 equatorial; C21 on C20 equatorial | 0.00
2: H24-O1-B2-O3 4°; O1-B2-O3-H25 -170°; O1-B2-C4-C5 -14°; B2-C4-C5-N6 -55°; C4-C5-N6-C7 -99°; C13 on C14 axial; Br19 on C18 equatorial; C21 on C20 equatorial; hydrogen bond N6-H···O1 2.23 Å | 0.67
3: H24-O1-B2-O3 7°; O1-B2-O3-H25 -2°; O1-B2-C4-C5 91°; B2-C4-C5-N6 69°; C4-C5-N6-C7 -83°; C13 on C14 axial; Br19 on C18 equatorial; C21 on C20 equatorial | 4.88
4: H24-O1-B2-O3 4°; O1-B2-O3-H25 -8°; O1-B2-C4-C5 0°; B2-C4-C5-N6 -177°; C4-C5-N6-C7 -127°; C13 on C14 equatorial; Br19 on C18 axial; C21 on C20 axial | 7.59
5: H24-O1-B2-O3 2°; O1-B2-O3-H25 2°; O1-B2-C4-C5 -66°; B2-C4-C5-N6 52°; C4-C5-N6-C7 -86°; C13 on C14 equatorial; Br19 on C18 axial; C21 on C20 axial | 9.61

OB(O)[C@]1(CNc2nn[nH]n2)CC[C@@H]2CNC[C@H](Br)[C@H]2C[C@H]1Cl

1: H24-O1-B2-O3 -172°; O1-B2-O3-H25 6°; O1-B2-C4-C5 -104°; B2-C4-C5-N6 35°; C4-C5-N6-C7 -156°; C13 on C14 equatorial; Br19 on C18 equatorial; C21 on C20 equatorial | 0.00
2: H24-O1-B2-O3 6°; O1-B2-O3-H25 176°; O1-B2-C4-C5 110°; B2-C4-C5-N6 40°; C4-C5-N6-C7 -74°; C13 on C14 equatorial; Br19 on C18 equatorial; C21 on C20 equatorial | 0.23
3: H24-O1-B2-O3 2°; O1-B2-O3-H25 -2°; O1-B2-C4-C5 10°; B2-C4-C5-N6 -68°; C4-C5-N6-C7 -118°; C13 on C14 equatorial; Br19 on C18 equatorial; C21 on C20 equatorial | 2.25
4: H24-O1-B2-O3 -7°; O1-B2-O3-H25 13°; O1-B2-C4-C5 -105°; B2-C4-C5-N6 75°; C4-C5-N6-C7 -74°; C13 on C14 equatorial; Br19 on C18 equatorial; C21 on C20 equatorial | 4.54
5: H24-O1-B2-O3 -4°; O1-B2-O3-H25 6°; O1-B2-C4-C5 -105°; B2-C4-C5-N6 -62°; C4-C5-N6-C7 87°; C13 on C14 equatorial; Br19 on C18 equatorial; C21 on C20 equatorial | 6.42

OB(O)C1(Cc2ccnnc2)CCCC1

1: H16-O1-B2-O3 -1°; O1-B2-O3-H17 1°; O1-B2-C4-C5 -123°; B2-C4-C5-C6 57°; C4-C5-C6-C7 83° | 0.00
2: H16-O1-B2-O3 -1°; O1-B2-O3-H17 1°; O1-B2-C4-C5 153°; B2-C4-C5-C6 -69°; C4-C5-C6-C7 88° | 0.35
3: H16-O1-B2-O3 -3°; O1-B2-O3-H17 0°; O1-B2-C4-C5 42°; B2-C4-C5-C6 66°; C4-C5-C6-C7 -86° | 0.88